Tautomers (computed, gas phase, 298.15 K, ±0.4 to 1 kcal/mol)

tautomer A: tautomer B, ΔH (A to B) (kcal/mol), ΔG (A to B) (kcal/mol)
CCC1CCC(C(C)C)C([N+](=O)[O-])C1: CCC1CCC(C(C)C)C(=[N+]([O-])O)C1, 12.5, 12.5
CN(c1nc2c([nH]1)CCCC2)C1CC(C(N)=O)(C(F)F)CCN1: CN(c1nc2c([nH]1)CCCC2)C1CC(C(=N)O)(C(F)F)CCN1, 14.1, 14.1
CC1CCC(=O)C(F)C1: CC1CC=C(O)C(F)C1, 7.4, 7.5
CC1CCC(=O)C(F)C1: CC1CCC(O)=C(F)C1, 6.9, 6.9